Geometry and vibrations of CS(=O)(=O)c1oc(NO)nc1Cl, C4H5ClN2O4S (computed, isolated molecules, Å, at the energy minimum)

Harmonic vibrations (cm^-1): 27, 79, 84, 113, 159, 205, 218, 235, 263, 323, 328, 353, 382, 405, 511, 529, 553, 591, 668, 702, 772, 787, 879, 972, 979, 1008, 1051, 1086, 1172, 1216, 1256, 1355, 1396, 1405, 1415, 1460, 1462, 1486, 1588, 1634, 3058, 3164, 3176, 3559, 3816
Zero-point energy: 286 kJ/mol
Entropy at 298.15 K (vibrations below 60 cm^-1 counted as 60): 455.8 J/(mol K)
Rotational constants (GHz): 0.955, 0.592, 0.402

17
CS(=O)(=O)c1oc(NO)nc1Cl C4H5ClN2O4S
C 0.3633 -1.3448 2.2354
H 1.0622 -0.6014 2.6074
N 0.7494 1.6768 -1.3373
Cl 3.1531 0.7777 -0.5793
H -3.3131 1.2014 -1.4831
O -0.1442 -2.7141 0.0989
H 0.4216 -2.2578 2.8245
H -1.3858 2.8089 -2.0329
C -0.4733 1.2517 -1.2485
O -2.7114 1.7688 -0.9939
S 0.8267 -1.7933 0.5950
C 1.4730 0.6744 -0.7276
C 0.6358 -0.3026 -0.2901
N -1.5750 1.8360 -1.8324
O 2.2217 -2.0921 0.5784
H -0.6561 -0.9684 2.2206
O -0.6476 0.0787 -0.6352